Calculated geometry of C[Si](C)(C)c1cc(S(N)(=O)=O)ccn1, C8H14N2O2SSi (isolated molecules, Å, at the energy minimum)

28
C8H14N2O2SSi
C -2.71 -0.09 1.79
Si -1.78 -0.96 0.43
C -2.93 -1.40 -0.97
C -0.90 -2.47 1.08
C -0.49 0.24 -0.25
C 0.88 0.00 -0.24
C 1.73 0.97 -0.76
S 3.48 0.70 -0.75
N 3.93 1.22 0.74
O 4.05 1.58 -1.72
O 3.70 -0.71 -0.78
C 1.22 2.13 -1.30
C -0.17 2.28 -1.28
N -1.00 1.38 -0.77
H -2.04 0.17 2.61
H -3.15 0.84 1.41
H -3.51 -0.71 2.18
H -2.40 -1.93 -1.76
H -3.37 -0.50 -1.39
H -3.74 -2.05 -0.62
H -0.33 -2.97 0.30
H -1.62 -3.19 1.48
H -0.21 -2.21 1.89
H 1.28 -0.92 0.16
H 4.34 0.48 1.28
H 4.50 2.05 0.69
H 1.86 2.88 -1.74
H -0.62 3.18 -1.69

Rotational constants (GHz): 1.083, 0.295, 0.264